Computed geometry (isolated molecules, Å, at the energy minimum):

**CN(C)C[C@@H](CO)C1CC1, C8H17NO**

27
CN(C)C[C@@H](CO)C1CC1 C8H17NO
C -1.6930 -1.6203 0.8083
N -1.2271 -1.2620 -0.5243
C -2.3344 -1.3292 -1.4647
C -0.6456 0.0825 -0.5324
C 0.7254 0.1759 0.1335
C 1.7387 -0.7474 -0.5352
O 1.4321 -2.1175 -0.3765
C 1.2067 1.6039 0.0857
C 0.7450 2.5742 1.1349
C 2.1699 2.0890 1.1295
H -2.1310 -2.6164 0.7816
H -2.4516 -0.9136 1.1756
H -0.8604 -1.6357 1.5067
H -3.1307 -0.6129 -1.2137
H -2.7593 -2.3312 -1.4575
H -1.9769 -1.1108 -2.4691
H -1.3355 0.8028 -0.0630
H -0.5317 0.3824 -1.5777
H 0.6477 -0.1165 1.1853
H 2.7218 -0.5865 -0.0934
H 1.8091 -0.4819 -1.5994
H 0.4911 -2.1948 -0.6014
H 1.3407 2.0082 -0.9110
H 0.0895 2.1922 1.9046
H 0.5579 3.5965 0.8447
H 2.9395 2.7852 0.8344
H 2.4621 1.3841 1.8944

Rotational constants (GHz): 1.944, 0.809, 0.672

**CN(C)C[C@@H](CO)[C@@H]1CO1, C7H15NO2**

25
CN(C)C[C@@H](CO)[C@@H]1CO1 C7H15NO2
C -1.6821 -1.5121 0.5646
N -0.6080 -1.4435 -0.4182
C -1.0111 -2.1374 -1.6321
C -0.2710 -0.0530 -0.7318
C 0.4842 0.6635 0.3853
C 1.8086 -0.0244 0.7063
O 1.6348 -1.3163 1.2461
C 0.7321 2.0845 -0.0363
C 0.6737 3.1883 0.9182
O -0.3995 2.9584 -0.0010
H -1.9274 -2.5553 0.7542
H -2.5870 -0.9964 0.2134
H -1.3652 -1.0639 1.5027
H -1.2554 -3.1714 -1.3966
H -1.8901 -1.6701 -2.0989
H -0.1925 -2.1285 -2.3493
H 0.3700 -0.0651 -1.6179
H -1.1758 0.5186 -0.9894
H -0.1236 0.6924 1.2923
H 2.4222 -0.0593 -0.2045
H 2.3566 0.5598 1.4463
H 0.9743 -1.7460 0.6778
H 1.3502 2.2160 -0.9207
H 0.4395 2.9704 1.9529
H 1.2422 4.0907 0.7366

Rotational constants (GHz): 1.923, 0.824, 0.677

**CN(C)C[C@@H](CO)[C@H]1CO1, C7H15NO2**

25
CN(C)C[C@@H](CO)[C@H]1CO1 C7H15NO2
C 2.1852 0.5630 0.3096
N 1.0171 0.3293 1.1483
C 1.0430 1.2329 2.2881
C -0.2204 0.5220 0.3920
C -0.5042 -0.5849 -0.6207
C -0.6049 -1.9552 0.0436
O 0.6193 -2.3901 0.5959
C -1.7921 -0.2702 -1.3286
C -1.8145 0.4688 -2.5889
O -2.0147 -0.9477 -2.5662
H 3.0865 0.4314 0.9049
H 2.2123 -0.1536 -0.5071
H 2.1870 1.5803 -0.1084
H 0.2003 1.0221 2.9436
H 0.9904 2.2869 1.9781
H 1.9641 1.0859 2.8487
H -0.2113 1.5008 -0.1165
H -1.0418 0.5435 1.1132
H 0.2842 -0.6256 -1.3755
H -1.3909 -1.9188 0.8109
H -0.9023 -2.6931 -0.7002
H 0.9447 -1.6417 1.1192
H -2.6771 -0.2207 -0.6991
H -2.6861 1.0489 -2.8624
H -0.8738 0.7858 -3.0226

Rotational constants (GHz): 2.013, 0.795, 0.667

**CN(C)C[C@@H](CO)N(C)C, C7H18N2O**

28
CN(C)C[C@@H](CO)N(C)C C7H18N2O
C -1.2084 -1.3604 1.1732
N 0.1434 -1.5296 0.6486
C 0.8203 -2.5868 1.3853
C 0.9139 -0.2847 0.7348
C 0.6969 0.6703 -0.4430
C 1.0457 -0.0524 -1.7455
O 0.1106 -1.0390 -2.1153
N -0.6426 1.2562 -0.4552
C -0.9548 1.9124 -1.7145
C -0.8030 2.2024 0.6350
H -1.1907 -1.0919 2.2404
H -1.7154 -0.5792 0.6155
H -1.7537 -2.2966 1.0647
H 0.9403 -2.3353 2.4494
H 0.2399 -3.5052 1.3158
H 1.8048 -2.7660 0.9571
H 1.9717 -0.5527 0.7178
H 0.7351 0.2133 1.6980
H 1.4533 1.4728 -0.3327
H 2.0460 -0.4839 -1.6156
H 1.1120 0.6553 -2.5695
H -0.0442 -1.5447 -1.3002
H -0.9989 1.1805 -2.5157
H -1.9324 2.3834 -1.6275
H -0.2240 2.6947 -1.9755
H -0.6851 1.7115 1.5983
H -1.8049 2.6268 0.5973
H -0.0758 3.0286 0.5788

Rotational constants (GHz): 1.787, 0.993, 0.801